**Conformers (calculated, gas phase, atoms numbered as in the SMILES, hydrogens last, ±0.1 kcal/mol)**

O=C([C@@H]1C[C@H]2NCO[C@@H]2C1)n1cncn1:

conformer,shape,energy above the lowest (kcal/mol)
1,O1-C2-C3-C4 16°; O1-C2-N11-C12 2°,0.00
2,O1-C2-C3-C4 14°; O1-C2-N11-C12 3°,0.85
3,O1-C2-C3-C4 -122°; O1-C2-N11-C12 0°,2.14
4,O1-C2-C3-C4 -122°; O1-C2-N11-C12 -1°,3.25
5,O1-C2-C3-C4 17°; O1-C2-N11-C12 -179°,5.50

O=C([C@H]1C[C@@H]2NCO[C@@H]2C1)n1cncn1:

conformer,shape,energy above the lowest (kcal/mol)
1,O1-C2-C3-C4 -99°; O1-C2-N11-C12 1°,0.00
2,O1-C2-C3-C4 -20°; O1-C2-N11-C12 -2°,0.48
3,O1-C2-C3-C4 -95°; O1-C2-N11-C12 2°,0.90
4,O1-C2-C3-C4 -98°; O1-C2-N11-C12 1°,0.90
5,O1-C2-C3-C4 -15°; O1-C2-N11-C12 0°,0.95

CC[C@@H]1C[C@@H](O)C(=O)O1:

conformer,shape,energy above the lowest (kcal/mol)
1,C1-C2-C3-C4 177°; C4-C5-O6-H19 147°,0.00
2,C1-C2-C3-C4 55°; C4-C5-O6-H19 151°,0.50
3,C1-C2-C3-C4 179°; C4-C5-O6-H19 168°,0.66
4,C1-C2-C3-C4 60°; C4-C5-O6-H19 169°,1.47

O=CC[C@@H](Cl)c1ccc(Cl)cc1:

conformer,shape,energy above the lowest (kcal/mol)
1,O1-C2-C3-C4 -11°; C2-C3-C4-Cl5 166°; C3-C4-C6-C7 110°,0.00
2,O1-C2-C3-C4 17°; C2-C3-C4-Cl5 71°; C3-C4-C6-C7 -65°,0.70
3,O1-C2-C3-C4 -147°; C2-C3-C4-Cl5 60°; C3-C4-C6-C7 -64°,1.24
4,O1-C2-C3-C4 101°; C2-C3-C4-Cl5 61°; C3-C4-C6-C7 109°,1.43
5,O1-C2-C3-C4 -100°; C2-C3-C4-Cl5 179°; C3-C4-C6-C7 114°,1.56

CC[C@@]1(S(=O)(=O)N[P@](C)COC)CCCO1:

conformer,shape,energy above the lowest (kcal/mol)
1,C1-C2-C3-S4 -65°; C2-C3-S4-O5 -172°; C3-S4-N7-P8 -77°; S4-N7-P8-C9 -147°; N7-P8-C10-O11 42°,0.00
2,C1-C2-C3-S4 173°; C2-C3-S4-O5 -178°; C3-S4-N7-P8 104°; S4-N7-P8-C9 -160°; N7-P8-C10-O11 51°,1.04
3,C1-C2-C3-S4 -179°; C2-C3-S4-O5 -172°; C3-S4-N7-P8 -108°; S4-N7-P8-C9 49°; N7-P8-C10-O11 -69°,1.31
4,C1-C2-C3-S4 -179°; C2-C3-S4-O5 -170°; C3-S4-N7-P8 -55°; S4-N7-P8-C9 -57°; N7-P8-C10-O11 -65°,4.24

N#Cc1c(C(=O)NC(=O)c2ncncn2)n[nH]c1Br:

conformer,shape,energy above the lowest (kcal/mol)
1,C3-C4-C5-O6 -1°; C4-C5-N7-C8 179°; C5-N7-C8-O9 173°; N7-C8-C10-N11 106°,0.00
2,C3-C4-C5-O6 0°; C4-C5-N7-C8 -180°; C5-N7-C8-O9 0°; N7-C8-C10-N11 180°,0.43
3,C3-C4-C5-O6 -132°; C4-C5-N7-C8 28°; C5-N7-C8-O9 2°; N7-C8-C10-N11 173°,1.50
4,C3-C4-C5-O6 -41°; C4-C5-N7-C8 -32°; C5-N7-C8-O9 1°; N7-C8-C10-N11 -173°,2.21